Relaxed molecules, calculated positions (Å). Atoms in the order of the SMILES, hydrogens last

# COC[C@H]1CC[C@@H](CC#N)CC1

atom  x (Å)   y (Å)   z (Å)
C1    -0.224  4.175   1.508
O2    -0.410  2.785   1.395
C3    -0.038  2.313   0.120
C4    -0.248  0.818   0.057
C5    -0.040  0.314   -1.380
C6    0.356   -1.168  -1.425
C7    -0.283  -1.922  -0.266
C8    -0.094  -3.436  -0.380
C9    -0.765  -3.993  -1.555
N10   -1.307  -4.399  -2.491
C11   0.300   -1.422  1.065
C12   0.674   0.065   1.009
H13   0.828   4.447   1.372
H14   -0.821  4.716   0.767
H15   -0.543  4.467   2.504
H16   1.018   2.550   -0.077
H17   -0.636  2.813   -0.655
H18   -1.282  0.628   0.361
H19   -0.955  0.471   -1.953
H20   0.738   0.910   -1.864
H21   0.065   -1.607  -2.380
H22   1.442   -1.274  -1.347
H23   -1.358  -1.722  -0.283
H24   0.971   -3.673  -0.445
H25   -0.484  -3.937  0.507
H26   1.186   -2.012  1.312
H27   -0.424  -1.598  1.862
H28   0.630   0.507   2.003
H29   1.702   0.180   0.654

Angles: C1–O2–C3 112°, O2–C3–C4 109°, C3–C4–C5 110°, C3–C4–C12 112°, C5–C4–C12 110°, C4–C5–C6 112°, C5–C6–C7 110°, C6–C7–C8 112°, C6–C7–C11 110°, C8–C7–C11 110°, C7–C8–C9 112°, C8–C9–N10 178°, C7–C11–C12 112°, C4–C12–C11 111°

# C=CCOC(=O)OC[N+](=O)[O-]

atom  x (Å)   y (Å)   z (Å)
C1    2.217   2.684   -1.353
C2    1.278   1.749   -1.240
C3    0.187   1.828   -0.226
O4    0.264   0.736   0.724
C5    -0.213  -0.408  0.279
O6    -0.678  -0.641  -0.801
O7    -0.070  -1.322  1.271
C8    -0.648  -2.549  0.991
N9    -2.147  -2.502  1.194
O10   -2.668  -1.437  1.449
O11   -2.702  -3.580  1.071
H12   2.982   2.625   -2.112
H13   2.238   3.541   -0.692
H14   1.258   0.897   -1.907
H15   0.281   2.721   0.384
H16   -0.795  1.798   -0.695
H17   -0.273  -3.273  1.703
H18   -0.510  -2.864  -0.038

Angles: C1–C2–C3 122°, C2–C3–O4 112°, C3–O4–C5 114°, O4–C5–O6 128°, O4–C5–O7 107°, O6–C5–O7 125°, C5–O7–C8 114°, O7–C8–N9 111°, C8–N9–O10 119°, C8–N9–O11 114°, O10–N9–O11 127°

# CC(=O)O/C=N/C(=O)CC=O

atom  x (Å)   y (Å)   z (Å)
C1    2.007   2.600   -1.953
C2    0.724   2.026   -1.451
O3    -0.372  2.218   -1.884
O4    0.980   1.205   -0.367
C5    -0.083  0.577   0.197
N6    0.134   -0.175  1.183
C7    -0.997  -0.762  1.779
O8    -1.896  -0.126  2.271
C9    -0.945  -2.268  1.800
C10   -1.202  -2.852  0.434
O11   -1.475  -2.194  -0.539
H12   2.654   1.792   -2.288
H13   1.801   3.281   -2.771
H14   2.516   3.117   -1.143
H15   -1.043  0.772   -0.268
H16   0.033   -2.613  2.142
H17   -1.702  -2.651  2.487
H18   -1.134  -3.951  0.371

Angles: C1–C2–O3 127°, C1–C2–O4 109°, O3–C2–O4 123°, C2–O4–C5 117°, O4–C5–N6 118°, C5–N6–C7 116°, N6–C7–O8 124°, N6–C7–C9 113°, O8–C7–C9 123°, C7–C9–C10 112°, C9–C10–O11 124°